## Calculated bond dissociation enthalpy by substituent (gas phase, 298.15 K, ±2 kJ/mol)

| substituent | molecule | product | bond dissociation enthalpy (kJ/mol) |
| --- | --- | --- | --- |
| vinyl | C=CCNC(=O)CC(=O)O | C=C[CH]NC(=O)CC(=O)O + [H] | 331 |
| formyl | O=CCNC(=O)CC(=O)O | O=C[CH]NC(=O)CC(=O)O + [H] | 337 |
| phenyl | O=C(O)CC(=O)NCc1ccccc1 | O=C(O)CC(=O)N[CH]c1ccccc1 + [H] | 342 |
| ethynyl | C#CCNC(=O)CC(=O)O | C#C[CH]NC(=O)CC(=O)O + [H] | 344 |
| acetyl | CC(=O)CNC(=O)CC(=O)O | CC(=O)[CH]NC(=O)CC(=O)O + [H] | 351 |
| carboxy | O=C(O)CNC(=O)CC(=O)O | O=C(O)[CH]NC(=O)CC(=O)O + [H] | 352 |
| cyano | N#CCNC(=O)CC(=O)O | N#C[CH]NC(=O)CC(=O)O + [H] | 355 |
| methoxycarbonyl | COC(=O)CNC(=O)CC(=O)O | COC(=O)[CH]NC(=O)CC(=O)O + [H] | 362 |
| carbamoyl | NC(=O)CNC(=O)CC(=O)O | NC(=O)[CH]NC(=O)CC(=O)O + [H] | 363 |
| nitro | O=C(O)CC(=O)NC[N+](=O)[O-] | O=C(O)CC(=O)N[CH][N+](=O)[O-] + [H] | 374 |
| methylthio | CSCNC(=O)CC(=O)O | CS[CH]NC(=O)CC(=O)O + [H] | 381 |
| acetamido | CC(=O)NCNC(=O)CC(=O)O | CC(=O)N[CH]NC(=O)CC(=O)O + [H] | 383 |
| mercapto | O=C(O)CC(=O)NCS | O=C(O)CC(=O)N[CH]S + [H] | 385 |
| hydroxy | O=C(O)CC(=O)NCO | O=C(O)CC(=O)N[CH]O + [H] | 386 |
| dimethylamino | CN(C)CNC(=O)CC(=O)O | CN(C)[CH]NC(=O)CC(=O)O + [H] | 386 |
| cyclopropyl | O=C(O)CC(=O)NCC1CC1 | O=C(O)CC(=O)N[CH]C1CC1 + [H] | 388 |
| methyl | CCNC(=O)CC(=O)O | C[CH]NC(=O)CC(=O)O + [H] | 388 |
| methylsulfonyl | CS(=O)(=O)CNC(=O)CC(=O)O | CS(=O)(=O)[CH]NC(=O)CC(=O)O + [H] | 389 |
| aminomethyl | NCCNC(=O)CC(=O)O | NC[CH]NC(=O)CC(=O)O + [H] | 390 |
| ethyl | CCCNC(=O)CC(=O)O | CC[CH]NC(=O)CC(=O)O + [H] | 391 |
| amino | NCNC(=O)CC(=O)O | N[CH]NC(=O)CC(=O)O + [H] | 392 |
| hydroxymethyl | O=C(O)CC(=O)NCCO | O=C(O)CC(=O)N[CH]CO + [H] | 393 |
| isopropyl | CC(C)CNC(=O)CC(=O)O | CC(C)[CH]NC(=O)CC(=O)O + [H] | 393 |
| benzyl | O=C(O)CC(=O)NCCc1ccccc1 | O=C(O)CC(=O)N[CH]Cc1ccccc1 + [H] | 394 |
| tert-butyl | CC(C)(C)CNC(=O)CC(=O)O | CC(C)(C)[CH]NC(=O)CC(=O)O + [H] | 395 |
| methoxy | COCNC(=O)CC(=O)O | CO[CH]NC(=O)CC(=O)O + [H] | 395 |
| chloro | O=C(O)CC(=O)NCCl | O=C(O)CC(=O)N[CH]Cl + [H] | 396 |
| H | CNC(=O)CC(=O)O | [CH2]NC(=O)CC(=O)O + [H] | 396 |
| bromo | O=C(O)CC(=O)NCBr | O=C(O)CC(=O)N[CH]Br + [H] | 401 |
| trifluoromethyl | O=C(O)CC(=O)NCC(F)(F)F | O=C(O)CC(=O)N[CH]C(F)(F)F + [H] | 407 |
| acetoxy | CC(=O)OCNC(=O)CC(=O)O | CC(=O)O[CH]NC(=O)CC(=O)O + [H] | 412 |
| fluoro | O=C(O)CC(=O)NCF | O=C(O)CC(=O)N[CH]F + [H] | 413 |

| substituent | molecule | product | bond dissociation enthalpy (kJ/mol) |
| --- | --- | --- | --- |
| trimethylsilyl | C[Si](C)(C)CCC(Cl)CCO | C[Si](C)(C)C[CH]C(Cl)CCO + [H] | 396 |
| dihydroxyboryl | OCCC(Cl)CCB(O)O | OCCC(Cl)[CH]CB(O)O + [H] | 401 |
| benzyl | OCCC(Cl)CCCc1ccccc1 | OCCC(Cl)[CH]CCc1ccccc1 + [H] | 402 |
| H | CCC(Cl)CCO | C[CH]C(Cl)CCO + [H] | 412 |
| 4-cyanophenyl | N#Cc1ccc(CCC(Cl)CCO)cc1 | N#Cc1ccc(C[CH]C(Cl)CCO)cc1 + [H] | 413 |
| hydroxy | OCCC(Cl)CCO | OC[CH]C(Cl)CCO + [H] | 416 |

| substituent | molecule | product | bond dissociation enthalpy (kJ/mol) |
| --- | --- | --- | --- |
| dimethylamino | C=CCCc1cccc(N(C)C)c1 | C=CCCc1[c]c(N(C)C)ccc1 + [H] | 465 |
| acetyl | C=CCCc1cccc(C(C)=O)c1 | C=CCCc1[c]c(C(C)=O)ccc1 + [H] | 466 |
| cyclopropyl | C=CCCc1cccc(C2CC2)c1 | C=CCCc1[c]c(C2CC2)ccc1 + [H] | 468 |
| methylthio | C=CCCc1cccc(SC)c1 | C=CCCc1[c]c(SC)ccc1 + [H] | 469 |
| methyl | C=CCCc1cccc(C)c1 | C=CCCc1[c]c(C)ccc1 + [H] | 470 |
| methoxy | C=CCCc1cccc(OC)c1 | C=CCCc1[c]c(OC)ccc1 + [H] | 470 |
| H | C=CCCc1ccccc1 | C=CCCc1[c]cccc1 + [H] | 470 |
| 2-oxopropyl | C=CCCc1cccc(CC(C)=O)c1 | C=CCCc1[c]c(CC(C)=O)ccc1 + [H] | 472 |
| oxiranyl | C=CCCc1cccc(C2CO2)c1 | C=CCCc1[c]c(C2CO2)ccc1 + [H] | 472 |
| acetamido | C=CCCc1cccc(NC(C)=O)c1 | C=CCCc1[c]c(NC(C)=O)ccc1 + [H] | 473 |
| amino | C=CCCc1cccc(N)c1 | C=CCCc1[c]c(N)ccc1 + [H] | 473 |
| hydroxymethyl | C=CCCc1cccc(CO)c1 | C=CCCc1[c]c(CO)ccc1 + [H] | 474 |
| formyl | C=CCCc1cccc(C=O)c1 | C=CCCc1[c]c(C=O)ccc1 + [H] | 474 |
| ethynyl | C#Cc1cccc(CCC=C)c1 | C#Cc1[c]c(CCC=C)ccc1 + [H] | 476 |
| trifluoromethyl | C=CCCc1cccc(C(F)(F)F)c1 | C=CCCc1[c]c(C(F)(F)F)ccc1 + [H] | 476 |
| methylsulfonyl | C=CCCc1cccc(S(C)(=O)=O)c1 | C=CCCc1[c]c(S(C)(=O)=O)ccc1 + [H] | 477 |
| chloro | C=CCCc1cccc(Cl)c1 | C=CCCc1[c]c(Cl)ccc1 + [H] | 478 |
| nitro | C=CCCc1cccc([N+](=O)[O-])c1 | C=CCCc1[c]c([N+](=O)[O-])ccc1 + [H] | 482 |